Computed binding of pairs of molecules (gas phase, best geometry found, against the relaxed molecules far apart, ±0.1 kcal/mol)

{"pair": "fluoroform (FC(F)F) with chlorine (ClCl)", "energy_gained_on_contact_kcal_per_mol": 1.4, "closest_contact": "H···Cl 2.96 Å"}
{"pair": "N/C=C/N with hydrogen bromide (Br)", "energy_gained_on_contact_kcal_per_mol": 8.4, "closest_contact": "N···H 1.56 Å"}
{"pair": "OC(O)CCl with formamide (NC=O)", "energy_gained_on_contact_kcal_per_mol": 10.7, "closest_contact": "H···O 1.82 Å"}